**Geometry and vibrations of CN(C=O)Cc1ccncc1, C8H10N2O, calculated (isolated molecules, Å, at the energy minimum)**

Frequencies (harmonic, cm-1): 17, 48, 86, 158, 209, 231, 273, 332, 382, 384, 424, 493, 614, 663, 677, 749, 803, 850, 891, 904, 979, 992, 1006, 1009, 1027, 1092, 1098, 1108, 1160, 1209, 1235, 1247, 1264, 1318, 1361, 1391, 1417, 1446, 1456, 1475, 1480, 1491, 1531, 1541, 1614, 1649, 1746, 2992, 3030, 3049, 3092, 3117, 3136, 3170, 3175, 3188, 3196
Zero-point energy: 108.2 kcal/mol
Entropy at 298.15 K (vibrations below 60 cm^-1 counted as 60): 417.4 J/(mol K)
Rotational constants (GHz): 2.300, 0.691, 0.614

21
C8H10N2O
C -0.69 -1.53 -2.12
O 2.58 -1.14 1.50
H 0.28 -1.00 1.87
H 0.56 2.02 -0.36
H 2.09 2.41 0.44
H 3.26 0.70 0.97
C -2.61 -0.55 -1.41
H -3.64 -0.31 -1.61
C -0.01 -1.19 -0.96
H 1.02 -1.48 -0.81
N 1.22 0.64 1.07
C -0.00 -0.11 1.31
H -0.67 0.50 1.93
N -1.96 -1.22 -2.36
C -2.03 -0.17 -0.21
H -2.60 0.38 0.53
C 1.10 2.00 0.59
C -0.70 -0.49 0.03
H 0.57 2.61 1.31
C 2.42 0.02 1.19
H -0.18 -2.08 -2.90